## Calculated bonds broken and formed (isolated molecules, 298.15 K, bond dissociation enthalpies in kJ/mol, ±1.9 kJ/mol)

N#CN(CO)C(=O)O + [H][H] -> CN(C#N)C(=O)O + O; broken C-O in N#CN(CO)C(=O)O 393, H-H in [H][H] 435; formed C-H in CN(C#N)C(=O)O 409, O-H in O 496; ΔH 828 - 905 = -77 kJ/mol